Conformers, computed (isolated molecules, atoms numbered as in the SMILES, hydrogens last, from a machine-learned potential, ±0.4 kJ/mol)

**FC(F)(F)OC[C@@H]1CC[C@H]2S[C@@H]12**

conformer	shape	relative energy (kJ/mol)
1	F1-C2-O5-C6 -179°; C2-O5-C6-C7 -177°; O5-C6-C7-C8 178°	0.0
2	F1-C2-O5-C6 -59°; C2-O5-C6-C7 -176°; O5-C6-C7-C8 58°	0.0
3	F1-C2-O5-C6 -60°; C2-O5-C6-C7 -179°; O5-C6-C7-C8 -67°	1.3
4	F1-C2-O5-C6 -56°; C2-O5-C6-C7 105°; O5-C6-C7-C8 174°	3.4
5	F1-C2-O5-C6 75°; C2-O5-C6-C7 -71°; O5-C6-C7-C8 -57°	6.8

**Cc1ncccc1S(C)(=O)=O**

conformer	shape	relative energy (kJ/mol)
1	C6-C7-S8-C9 103°	0.0
2	C6-C7-S8-C9 -1°	11.3

**C1CC[C@@H]2C[C@@H]3CCC[C@H]3C[C@H]2C1**

conformer	shape	relative energy (kJ/mol)
1	C5 on C4 equatorial; C11 on C12 equatorial; C3 on C4 equatorial; C7 on C6 equatorial; C9 on C10 equatorial; C13 on C12 equatorial	0.0
2	differs in other angles	26.7